## Enthalpies of isomers, computed (isolated molecules, 298.15 K)

### C2H3NO4S (±1.5 kJ/mol)

isomer: ΔH relative to the lowest isomer listed (kJ/mol)
- O=C(O)N(S)C(=O)O: 0.0
- N#CCOS(=O)(=O)O: 153.0

### C9H6N2O3 (±3 kJ/mol)

- O=Cc1ccc2nc(C(=O)O)[nH]c2c1: 0.0
- O=[N+]([O-])c1ccc(-c2ccno2)cc1: 468.8

### C9H7F4NO (±1 kJ/mol)

- O/N=C(\Cc1ccc(F)cc1)C(F)(F)F: 0.0
- O/N=C(/Cc1ccc(F)cc1)C(F)(F)F: 10.6

### C10H17B2N3O5S (±1.3 kJ/mol)

- CC(C)OB(O)[C@@H]1CCc2snnc2[C@H]1B(O)O/C=N/O: 0.0
- CC(C)OB(O)[C@@H]1CCc2snnc2[C@@H]1B(O)O/C=N\O: 7.1
- CC(C)OB(O)[C@@H]1CCc2snnc2[C@H]1B(O)O/C=N\O: 11.0
- CC(C)OB(O)[C@@H]1CCc2snnc2[C@@H]1B(O)O/C=N/O: 13.7

### C8H15NO (±0.8 kJ/mol)

- CC(=O)[C@@H]1CC[C@H](CN)C1: 0.0
- CC(=O)[C@@H]1CC[C@@H](CN)C1: 0.2

### C12H14 (±0.9 kJ/mol)

- C#CC[C@H]1C=C[C@@H](C(=C)C)C=C1: 0.0
- C#CC[C@H]1C=C[C@H](C(=C)C)C=C1: 0.5

### C11H12O2 (±1 kJ/mol)

- O=C/C=C/[C@@H](O)Cc1ccccc1: 0.0
- O=C/C=C\[C@@H](O)Cc1ccccc1: 7.5

### C10H12N2O3 (±3 kJ/mol)

- CC(=O)Nc1cccc(C(=O)O)c1CN: 0.0
- NC(=O)c1cccc(NC(=O)CCO)c1: 13.4
- Nc1ccc(CN(C=O)CC(=O)O)cc1: 39.5
- COCC(=O)Nc1cccc(C(N)=O)c1: 58.7
- CCCC(=O)Nc1ccc([N+](=O)[O-])cc1: 311.0